Computed reaction thermochemistry (gas phase, 298.15 K, ±0.03 eV):

reaction: type, ΔH (eV)
- CC(=O)NN1CCC(C(F)(F)F)C1 + water (O) = acetic acid (CC(=O)O) + NN1CCC(C(F)(F)F)C1: hydrolysis of the C(=O)-N bond, 0.159
- CC(=O)NN1CCC(C)C1 + chlorine (ClCl) = CC(=O)NN1CCC(C)(Cl)C1 + hydrogen chloride (Cl): chlorination of a saturated carbon, -1.434
- CC(=O)NN1CCC(C=O)C1 + water (O) = acetic acid (CC(=O)O) + NN1CCC(C=O)C1: hydrolysis of the C(=O)-N bond, 0.175
- CC(=O)NN1CCC(Cc2ccccc2)C1 + chlorine (ClCl) = CC(=O)NN1CCC(C(Cl)c2ccccc2)C1 + hydrogen chloride (Cl): chlorination of a saturated carbon, -1.318
- CC(=O)NN1CCC(Cl)C1 + water (O) = CC(=O)NN1CCC(O)C1 + hydrogen chloride (Cl): exchange of chlorine for hydroxyl, 0.050
- CC(=O)NN1CCC(N(C)C)C1 + chlorine (ClCl) = CC(=O)NN1CCC(N(C)C)C1Cl + hydrogen chloride (Cl): chlorination of a saturated carbon, -1.488